Vibrations (calculated, gas phase, harmonic):

ON[C@@H]1CC[C@@H](OCCOC(F)(F)F)[C@@H]2CCN[C@H]21, C11H19F3N2O3

Vibrational wavenumbers, cm⁻¹: 15, 18, 26, 62, 75, 87, 122, 138, 164, 173, 175, 225, 252, 267, 291, 312, 327, 343, 380, 419, 443, 449, 450, 492, 515, 574, 586, 602, 621, 630, 641, 692, 796, 833, 849, 876, 885, 897, 917, 929, 944, 950, 968, 1006, 1017, 1048, 1066, 1070, 1106, 1119, 1126, 1140, 1146, 1157, 1171, 1178, 1186, 1192, 1209, 1217, 1231, 1234, 1263, 1274, 1292, 1304, 1315, 1321, 1328, 1333, 1345, 1355, 1361, 1366, 1382, 1384, 1409, 1422, 1423, 1435, 1446, 1455, 1495, 1500, 1501, 1503, 1505, 1522, 1530, 2955, 2966, 2992, 2998, 3017, 3030, 3034, 3043, 3046, 3049, 3083, 3084, 3093, 3102, 3127, 3156, 3468, 3557, 3841
Zero-point energy: 199.3 kcal/mol
Entropy at 298.15 K (vibrations below 60 cm^-1 counted as 60): 577.2 J/(mol K)
Rotational constants (GHz): 0.758, 0.167, 0.149

ON[C@@H]1CC[C@H](OCCOC(F)(F)F)[C@@H]2CCN[C@@H]21, C11H19F3N2O3

Vibrational wavenumbers, cm⁻¹: 11, 22, 41, 57, 73, 84, 97, 126, 145, 176, 197, 208, 230, 261, 296, 315, 319, 349, 386, 410, 440, 447, 474, 502, 547, 601, 617, 622, 640, 672, 714, 758, 796, 816, 824, 873, 882, 895, 909, 916, 929, 968, 977, 994, 1021, 1042, 1045, 1066, 1089, 1100, 1108, 1123, 1126, 1142, 1169, 1178, 1187, 1191, 1199, 1221, 1232, 1243, 1265, 1271, 1297, 1311, 1312, 1316, 1327, 1338, 1342, 1351, 1356, 1369, 1375, 1378, 1397, 1398, 1408, 1414, 1459, 1487, 1491, 1492, 1510, 1513, 1519, 1523, 1537, 2993, 3009, 3032, 3035, 3040, 3048, 3054, 3058, 3062, 3068, 3084, 3088, 3100, 3103, 3123, 3152, 3455, 3497, 3840
Zero-point energy: 199.7 kcal/mol
Entropy at 298.15 K (vibrations below 60 cm^-1 counted as 60): 580.3 J/(mol K)
Rotational constants (GHz): 0.726, 0.157, 0.149

c1cc2c(c(CNc3ccno3)c1)CNCC2, C13H15N3O

Vibrational wavenumbers, cm⁻¹: 26, 42, 55, 112, 114, 134, 160, 238, 279, 293, 307, 347, 407, 422, 455, 464, 499, 517, 569, 582, 614, 623, 672, 707, 731, 732, 777, 797, 827, 829, 891, 909, 915, 924, 926, 931, 980, 989, 1011, 1026, 1028, 1058, 1061, 1096, 1108, 1124, 1170, 1184, 1216, 1221, 1228, 1231, 1242, 1263, 1272, 1287, 1302, 1336, 1357, 1366, 1379, 1404, 1424, 1475, 1485, 1490, 1498, 1506, 1510, 1517, 1530, 1566, 1640, 1649, 1653, 2911, 2940, 3009, 3038, 3064, 3083, 3087, 3095, 3169, 3174, 3202, 3246, 3292, 3545, 3591
Zero-point energy: 167.5 kcal/mol
Entropy at 298.15 K (vibrations below 60 cm^-1 counted as 60): 496.4 J/(mol K)
Rotational constants (GHz): 0.970, 0.240, 0.206

Cc1c(C[C@@](C=O)(CO)OP(C)C)cccc1C(F)F, C14H19F2O3P

Vibrational wavenumbers, cm⁻¹: 14, 30, 39, 45, 59, 75, 88, 106, 121, 130, 136, 186, 188, 193, 212, 222, 231, 251, 264, 274, 295, 322, 338, 371, 398, 413, 424, 444, 476, 519, 539, 560, 571, 600, 626, 669, 698, 720, 721, 745, 780, 793, 827, 828, 851, 866, 900, 915, 928, 939, 964, 970, 982, 994, 1054, 1073, 1081, 1097, 1101, 1112, 1135, 1164, 1189, 1193, 1216, 1231, 1268, 1275, 1308, 1314, 1326, 1328, 1358, 1381, 1381, 1408, 1420, 1430, 1444, 1455, 1462, 1467, 1478, 1479, 1486, 1504, 1509, 1510, 1519, 1637, 1649, 1762, 2963, 3001, 3028, 3030, 3071, 3076, 3093, 3100, 3118, 3121, 3123, 3131, 3132, 3144, 3167, 3170, 3177, 3207, 3772
Zero-point energy: 195.4 kcal/mol
Entropy at 298.15 K (vibrations below 60 cm^-1 counted as 60): 644.4 J/(mol K)
Rotational constants (GHz): 0.441, 0.219, 0.174

CCO/C(=C/c1ncnc(NC)n1)S(N)(=O)=O, C8H13N5O3S

Vibrational wavenumbers, cm⁻¹: 22, 45, 69, 84, 97, 102, 120, 133, 139, 183, 207, 217, 233, 251, 260, 302, 309, 326, 334, 419, 450, 471, 492, 496, 542, 562, 616, 636, 665, 691, 739, 753, 816, 841, 853, 868, 900, 925, 988, 1005, 1018, 1068, 1104, 1132, 1147, 1164, 1186, 1189, 1201, 1233, 1250, 1310, 1314, 1333, 1374, 1396, 1404, 1416, 1436, 1455, 1477, 1491, 1494, 1510, 1524, 1526, 1541, 1587, 1598, 1638, 1676, 3025, 3053, 3057, 3072, 3122, 3138, 3147, 3156, 3177, 3210, 3445, 3624, 3668
Zero-point energy: 146.2 kcal/mol
Entropy at 298.15 K (vibrations below 60 cm^-1 counted as 60): 562.5 J/(mol K)
Rotational constants (GHz): 0.772, 0.238, 0.196

CCO/C(=C\c1ncnc(NC)n1)S(N)(=O)=O, C8H13N5O3S

Vibrational wavenumbers, cm⁻¹: 16, 36, 45, 60, 78, 81, 108, 133, 153, 161, 196, 216, 236, 238, 261, 298, 302, 315, 359, 437, 447, 452, 471, 492, 523, 566, 622, 640, 676, 690, 737, 816, 828, 836, 846, 876, 914, 930, 980, 996, 1022, 1056, 1092, 1102, 1121, 1140, 1166, 1180, 1197, 1208, 1221, 1262, 1312, 1350, 1372, 1397, 1405, 1425, 1436, 1455, 1475, 1490, 1490, 1509, 1520, 1524, 1588, 1594, 1596, 1629, 1700, 3048, 3054, 3063, 3113, 3122, 3131, 3138, 3155, 3184, 3220, 3532, 3648, 3670
Zero-point energy: 146.1 kcal/mol
Entropy at 298.15 K (vibrations below 60 cm^-1 counted as 60): 571.9 J/(mol K)
Rotational constants (GHz): 0.804, 0.240, 0.195